# Reaction thermochemistry (calculated, isolated molecules, 298.15 K, ±0.5 kcal/mol)

reaction: type | ΔH (kcal/mol) | Gibbs energy of reaction (kcal/mol) | log10 K
CN(C)C(=O)CCN + methane (C) -> CCC(=O)N(C)C + methylamine (CN): exchange of groups with methane | 6.4 | 3.9 | -2.9
CN(C)C(=O)CCN + water (O) -> dimethylamine (CNC) + NCCC(=O)O: hydrolysis of the C(=O)-N bond | 6.0 | 5.2 | -3.8
C=CC1CC1CO + hydrogen ([H][H]) -> CCC1CC1CO: hydrogenation of the C=C bond | -29.9 | -21.4 | 15.7
C=CC1CC1CO -> C=CC1CC1C=O + hydrogen ([H][H]): loss of hydrogen from the alcohol | 15.3 | 6.5 | -4.8